**Bonds broken and formed (computed, gas phase, 298.15 K, bond dissociation enthalpies in kcal/mol, ±0.5 kcal/mol)**

O=S(=O)(CBr)NCO + CCl → C + O=S(=O)(CBr)NC(O)Cl
Broken: H-C in O=S(=O)(CBr)NCO 98.4, C-Cl in CCl 83.6
Formed: H-C in C 104.7, C-Cl in O=S(=O)(CBr)NC(O)Cl 82.5
ΔH = 182.0 - 187.2 = -5.2 kcal/mol